Reaction enthalpies from bond strengths, calculated (gas phase, 298.15 K, bond dissociation enthalpies in kcal/mol, ±0.5 kcal/mol):

C=Cc1cocc1C=C + chlorine (ClCl) -> vinyl chloride (C=CCl) + C=Cc1cocc1Cl: ΔH -15.4 kcal/mol
  broken: C-C in C=Cc1cocc1C=C 121.3, Cl-Cl in chlorine (ClCl) 57.8
  formed: C-Cl in vinyl chloride (C=CCl) 94.6, C-Cl in C=Cc1cocc1Cl 99.9

C=Cc1cocc1F + chloromethane (CCl) -> propene (C=CC) + Fc1cocc1Cl: ΔH 6.9 kcal/mol
  broken: C-C in C=Cc1cocc1F 124.9, C-Cl in chloromethane (CCl) 83.6
  formed: C-C in propene (C=CC) 101.1, C-Cl in Fc1cocc1Cl 100.5